## Ladder cut from cubic boron nitride, B9H32N9, heated, 1.5 ps at each temperature, computed

temperature (K),bonds left from before heating,pieces,outcome
300,100%,1,holds its shape
700,100%,1,holds its shape
1100,100%,1,holds its shape
1600,100%,1,bends but holds
2200,90%,4,breaks up

Pieces at the end of 2200 K: B4H14N4, B2H8N2, B2H6N2 and BH4N

Relaxed (Å):
N -4.60 -0.81 0.60
N -4.48 -0.91 4.50
N -4.36 -1.04 8.39
B -3.77 -1.70 1.62
B -3.64 -1.80 5.51
B -3.53 -1.97 9.39
B -3.78 0.15 -0.34
B -3.68 0.06 3.56
B -3.56 -0.05 7.46
N -2.89 -0.73 2.51
N -2.77 -0.85 6.41
N -2.57 -1.03 10.22
N -2.81 0.97 0.60
N -2.70 0.86 4.49
N -2.56 0.75 8.39
B -1.92 0.14 1.61
B -1.81 0.03 5.50
B -1.63 -0.07 9.38
H -5.11 -1.45 0.01
H -5.31 -0.28 1.10
H -4.97 -1.56 3.88
H -5.20 -0.40 5.00
H -4.84 -1.68 7.77
H -5.09 -0.55 8.89
H -3.06 -2.44 0.98
H -4.57 -2.33 2.30
H -2.93 -2.53 4.87
H -4.44 -2.45 6.17
H -2.85 -2.71 8.73
H -4.30 -2.54 10.12
H -3.12 -0.52 -1.09
H -4.54 0.91 -0.91
H -4.46 0.84 3.02
H -4.33 0.72 6.94
H -2.26 -1.36 3.02
H -2.14 -1.47 6.91
H -3.08 -0.51 10.93
H -1.96 -1.64 10.75
H -3.33 1.69 1.09
H -2.17 1.48 -0.00
H -3.22 1.58 4.99
H -2.05 1.35 3.88
H -3.06 1.48 8.89
H -1.93 1.23 7.76
H -1.29 0.94 2.29
H -1.19 -0.57 0.98
H -1.16 0.82 6.16
H -1.08 -0.69 4.87
H -1.06 0.70 10.11
H -0.89 -0.76 8.72